Isomers, calculated (gas phase, 298.15 K)

C16H28N4S (±0.3 kcal/mol)

| isomer | relative enthalpy (kcal/mol) |
| --- | --- |
| C1C[C@H]2[C@@H](N[C@@H]3SCN[C@@H]4[C@H]5C[C@@H]5CC[C@@H]43)CNC[C@H]2N1 | 26.3 |
| C1C[C@@H]2[C@H](CNC[C@@H]2N[C@@H]2SCN[C@H]3[C@@H]4C[C@H]4CC[C@H]32)N1 | 25.4 |
| C1C[C@@H]2[C@H](CNC[C@@H]2N[C@@H]2SCN[C@H]3[C@@H]4C[C@@H]4CC[C@H]32)N1 | 0.0 |

C6H4F3N3O (±0.6 kcal/mol)

| isomer | relative enthalpy (kcal/mol) |
| --- | --- |
| Cc1n[nH]c(C#N)c1OC(F)(F)F | 33.6 |
| NC(=O)c1nccc(C(F)(F)F)n1 | 4.0 |
| NC(=O)c1cnc(C(F)(F)F)nc1 | 6.0 |
| NC(=O)c1cncc(C(F)(F)F)n1 | 4.7 |
| NC(=O)c1ncc(C(F)(F)F)cn1 | 4.3 |
| NC(=O)c1cnc(C(F)(F)F)cn1 | 5.0 |
| NC(=O)c1ccc(C(F)(F)F)nn1 | 21.1 |
| NC(=O)c1ccnc(C(F)(F)F)n1 | 0.0 |

C10H19NO3 (±0.6 kcal/mol)

| isomer | relative enthalpy (kcal/mol) |
| --- | --- |
| CO[C@@]1(O)C[C@H]2CCOCNC[C@@H]2C1 | 14.5 |
| CC[C@H]1CC[C@](C)([C@@H](O)[N+](=O)[O-])CC1 | 45.3 |
| OC[C@@H](/C=N/O)[C@H]1CCCCC[C@H]1O | 39.0 |
| C[C@@]1(O)O[C@@H]2CCNC[C@@H]2[C@@H]1CCO | 0.4 |
| C1COCC[C@@H](CNC2OCCO2)C1 | 25.3 |
| CNCO[C@@H]1CCC[C@H](C(=O)OC)C1 | 0.0 |
| CCCCO[C@@H]1CCC[C@@H](/C=N/O)O1 | 41.0 |
| CC[C@@H]1C[C@H](O)CCCC[C@H]1[N+](=O)[O-] | 56.2 |

C4H7NO4 (±0.4 kcal/mol)

| isomer | relative enthalpy (kcal/mol) |
| --- | --- |
| COC(=O)[C@@H](O)C(N)=O | 0.0 |
| O=[N+]([O-])[C@@]1(O)CCOC1 | 84.1 |
| NCOC(=O)[C@@H](O)C=O | 20.7 |

C7H14O3Si (±0.2 kcal/mol)

| isomer | relative enthalpy (kcal/mol) |
| --- | --- |
| C[Si](C)(C)[C@@H]1O[C@@H]1CC(=O)O | 2.0 |
| C[Si](C)(C)[C@@H]1O[C@H]1CC(=O)O | 0.0 |

C15H26F2O3S (±0.3 kcal/mol)

| isomer | relative enthalpy (kcal/mol) |
| --- | --- |
| CSCC[C@@H]1C[C@H](CCO)[C@@H]1CO[C@@H]1OC[C@H](F)C[C@@H]1F | 1.3 |
| CSCC[C@@H]1C[C@@H](CCO)[C@@H]1CO[C@H]1OC[C@@H](F)C[C@@H]1F | 1.7 |
| CSCC[C@@H]1C[C@@H](CCO)[C@H]1CO[C@H]1OC[C@H](F)C[C@H]1F | 0.0 |
| CSCC[C@@H]1C[C@@H](CCO)[C@@H]1CO[C@H]1OC[C@H](F)C[C@@H]1F | 0.2 |